# Calculated geometry (gas phase, Å, at the energy minimum)

## O[C@H](CCc1ccccc1)[C@H](O)C1CC1, C13H18O2

Rotational constants (GHz): 0.981, 0.322, 0.297

33
O[C@H](CCc1ccccc1)[C@H](O)C1CC1 C13H18O2
H 0.5702 3.2188 1.8201
H -0.0493 -0.0108 -1.0136
H 0.9273 2.2052 -0.4214
C -1.1822 1.7889 -0.8340
H 3.7211 -3.5351 -0.5767
H 1.7617 -3.6818 -2.0824
C 2.7596 -3.1603 -0.2554
C -0.2295 4.0625 -0.0753
H -2.1409 2.1070 -0.4165
H 1.2668 -1.6900 2.4079
H -0.3571 0.3631 1.3943
C 0.2622 -2.2001 0.5825
C -1.0637 -1.6415 1.0209
H -0.4044 2.1419 -2.5926
H -2.1078 0.2342 1.2114
H -2.1231 0.0749 -2.1943
C -1.1505 -0.1246 0.8252
O -2.0500 -0.3899 -1.3539
H -1.2199 -1.8661 2.0772
C 2.6151 -2.5971 1.0084
H -1.8678 -2.1163 0.4610
C 1.3756 -2.1216 1.4203
H -1.1586 4.4831 -0.4293
C -0.2727 3.1933 1.1472
O -1.2923 2.0442 -2.2404
H -1.2302 3.0394 1.6221
C -0.0697 2.5744 -0.2077
H 3.4647 -2.5342 1.6740
C 1.6580 -3.2431 -1.0997
C 0.4196 -2.7653 -0.6828
C -1.0359 0.2859 -0.6288
H -0.4369 -2.8212 -1.3423
H 0.6406 4.6824 -0.2253

## O[C@@H](C1CC1)[C@H](O)CCc1ccccc1, C13H18O2

Rotational constants (GHz): 1.274, 0.284, 0.270

33
O[C@@H](C1CC1)[C@H](O)CCc1ccccc1 C13H18O2
C 2.4471 -2.7436 -1.6835
H 0.5785 0.6856 1.1636
H -0.5579 2.1249 -0.5962
H -0.2959 -2.2365 1.2038
H 0.4232 -2.9283 -0.9835
C -2.4344 1.8197 0.3584
H 0.8319 -1.4960 2.3316
C 1.6055 -1.7561 0.3619
H -0.9500 0.0769 1.7973
C 3.7067 -2.2084 -1.4384
H -3.2140 1.0901 0.5292
H 2.2748 -3.3367 -2.5709
H -2.5800 2.5543 2.4468
C 0.4687 -1.4672 1.3030
C -1.3737 1.3909 -0.6109
H 3.0473 -0.6400 1.4925
H -3.8860 3.5055 0.5130
H -2.5257 2.0134 -2.0524
H -0.0161 -0.1642 -1.0861
H 4.8973 -1.0367 -0.0897
C -2.8448 3.2701 0.3571
C 3.9188 -1.4497 -0.2919
C -2.0653 2.7046 1.5107
O -1.9047 1.2914 -1.9347
C -0.1743 -0.0993 1.0508
H 4.5168 -2.3833 -2.1320
H -2.3204 3.9382 -0.3124
O -1.7974 -0.9781 -0.4414
C 2.8748 -1.2265 0.5982
C 1.4059 -2.5179 -0.7892
C -0.7874 0.0139 -0.3284
H -1.0297 2.9972 1.6030
H -2.2393 -0.8082 -1.2792

## O=C(/C=C(/O)C1CCC1)Cc1cccs1, C12H14O2S

Rotational constants (GHz): 1.218, 0.245, 0.235

29
O=C(/C=C(/O)C1CCC1)Cc1cccs1 C12H14O2S
H 1.5315 1.8675 0.1159
C -0.4953 0.1388 0.0114
H 3.3194 2.4394 3.3297
C 2.8980 2.3712 2.3301
O 0.7077 1.1643 -1.7810
H 2.4791 0.2323 2.5174
H 3.4756 2.9991 1.6542
C 2.6817 0.9630 1.7367
C -1.5903 -3.9225 -2.0864
H 1.0545 3.6040 1.8405
H -0.8775 -0.4666 2.2733
C -2.8068 -3.4015 -1.7522
H -1.3268 -0.5388 0.1736
H -1.2946 -4.9571 -2.1172
S -0.4724 -2.6942 -2.5040
H -2.1736 0.5865 -2.2609
C -1.6300 -1.4494 -2.2334
C -1.2662 -0.0080 -2.3925
H 3.4238 0.5704 1.0464
O -0.1438 0.1517 2.3371
H -3.6903 -1.3713 -1.6162
H -0.8667 0.2042 -3.3825
C 1.3577 1.4852 1.1153
C 1.3833 2.6216 2.1704
H 0.8387 2.3323 3.0662
C -2.8260 -1.9814 -1.8357
C 0.1952 0.5658 1.0917
C -0.2322 0.4979 -1.3839
H -3.6536 -4.0045 -1.4638

## O=C(/C=C(\O)C1CCC1)Cc1cccs1, C12H14O2S

Rotational constants (GHz): 1.005, 0.252, 0.227

29
O=C(/C=C(\O)C1CCC1)Cc1cccs1 C12H14O2S
C 1.3528 4.4085 -0.2706
O -1.9330 0.3423 1.8792
H -0.8788 -3.4591 -2.2256
H -0.9793 -3.8303 -0.4880
C -1.5447 0.8183 0.8038
H 1.5625 -4.0346 -2.1908
C -0.3401 -3.4482 -1.2813
C 0.1747 3.4471 1.4786
O -0.8240 -1.8634 1.2164
H 2.4901 -2.4953 -0.4415
H -0.4462 0.5170 -1.0643
C -0.4596 -1.2472 0.0990
H 2.0893 4.9488 -0.8401
H -0.0433 3.1678 2.4990
C 1.3103 4.2027 1.0788
S 0.0126 3.6869 -1.0527
H -2.5577 2.6292 1.2287
H 1.1458 -5.0944 -0.8321
H 0.5892 -1.5134 -1.7164
C 1.0647 -4.0839 -1.2239
H 1.3426 -3.1650 0.7421
C 1.4992 -2.9214 -0.3065
H 2.0574 4.5786 1.7601
C -0.6277 3.0953 0.4276
H -2.3796 2.2929 -0.4988
H -1.3264 -1.1926 1.7470
C -0.7769 0.0554 -0.1469
C 0.2990 -2.1024 -0.8478
C -1.8732 2.2606 0.4672

## CCOc1ccc2c([C@H](O)NCc3ccncn3)cncc2c1, C17H18N4O2

Rotational constants (GHz): 0.427, 0.132, 0.107

41
CCOc1ccc2c([C@H](O)NCc3ccncn3)cncc2c1 C17H18N4O2
C -0.5768 3.7207 -1.6633
H -0.1098 -4.6323 3.0291
O -0.0266 -2.6025 3.3759
C -2.6385 3.8625 -2.6204
H -0.4730 0.7614 0.4885
C 1.5317 -2.9827 -1.2439
C -0.2871 -0.8387 1.8688
H 1.9861 1.6395 -1.4327
N -1.3591 3.5012 -2.7294
H 1.1643 3.4387 -2.8235
H 1.4849 -4.0012 3.4738
H -0.9556 -4.0851 5.3178
N 1.0131 1.9066 -1.3379
H -3.2634 3.6822 -3.4846
C 0.9240 -2.2772 -0.1764
C 0.1954 0.9525 -2.0755
C 0.6533 -0.4422 -1.7346
O 0.2329 1.1300 -3.4760
C 0.4743 -0.9625 -0.4247
H -0.7528 -0.3104 2.6888
C 0.1745 -2.1579 2.1101
H -0.4679 4.4579 0.3593
C -2.4366 4.6255 -0.5076
C -0.1403 -0.2538 0.6434
N 1.6982 -2.4977 -2.4508
C 0.4132 -3.9207 3.6737
C 1.2516 -1.2347 -2.6838
H 1.1330 -3.8789 1.2505
C 0.7715 -2.8721 1.1024
H -0.3402 1.8848 -3.6676
H 1.8871 -3.9933 -1.0696
C -1.0928 4.2878 -0.5050
H -2.9025 5.0749 0.3598
H 1.4805 3.9174 -1.1456
H -0.8371 1.0832 -1.7361
C 0.1115 -4.1789 5.1282
H 0.4265 -5.1849 5.4000
C 0.8582 3.2918 -1.7840
H 0.6399 -3.4664 5.7578
H 1.3802 -0.8648 -3.6893
N -3.2258 4.4203 -1.5655

## OC(O)([SiH3])CCc1ccccc1, C9H14O2Si

Rotational constants (GHz): 1.757, 0.438, 0.435

26
OC(O)([SiH3])CCc1ccccc1 C9H14O2Si
H 0.6079 2.4117 3.2219
C 0.1474 0.5316 -1.6297
H -0.2276 1.5215 -1.3626
H -1.0095 -0.4058 0.4587
C -1.0103 -0.4529 -1.4889
Si -2.3738 -0.1501 -2.7857
C 1.1846 0.2228 0.6857
H 0.5564 0.3029 4.5190
C 1.3974 0.1969 -0.8052
H 1.3031 -1.9023 0.9205
H -1.7679 -0.2001 -4.1305
H 2.1672 0.9261 -1.0639
H 0.9125 -1.8561 3.3618
C 0.7596 1.4651 2.7228
C 0.9307 -0.9312 2.8026
H -3.3667 -1.2346 -2.6507
H 0.4380 0.5655 -2.6817
O -0.4490 -1.7520 -1.6653
H -3.0178 1.1610 -2.5827
H 1.7646 -0.7831 -1.1035
C 0.9857 1.4342 1.3531
O -1.6700 -0.3667 -0.2438
H -1.1579 -2.3861 -1.5251
C 0.7300 0.2800 3.4528
C 1.1563 -0.9580 1.4285
H 1.0090 2.3599 0.7919